## Effects of one substituent (calculated, isolated molecules, 298.15 K, from a machine-learned potential, ±2 kJ/mol)

### Bond dissociation enthalpy

| substituent | molecule | product | bond dissociation enthalpy (kJ/mol) |
| --- | --- | --- | --- |
| dihydroxyboryl | NCNC(=O)NB(O)O | NC[N]C(=O)NB(O)O + [H] | 440.6 |
| H | NCNC(N)=O | NC[N]C(N)=O + [H] | 435.4 |
| hydroxymethyl | NCNC(=O)NCO | NC[N]C(=O)NCO + [H] | 434.9 |
| difluoromethyl | NCNC(=O)NC(F)F | NC[N]C(=O)NC(F)F + [H] | 439.0 |
| cyanomethyl | N#CCNC(=O)NCN | N#CCNC(=O)[N]CN + [H] | 436.9 |
| 4-methylphenyl | Cc1ccc(NC(=O)NCN)cc1 | Cc1ccc(NC(=O)[N]CN)cc1 + [H] | 424.6 |
| methoxymethyl | COCNC(=O)NCN | COCNC(=O)[N]CN + [H] | 438.0 |
| nitro | NCNC(=O)N[N+](=O)[O-] | NC[N]C(=O)N[N+](=O)[O-] + [H] | 469.5 |

| substituent | molecule | product | bond dissociation enthalpy (kJ/mol) |
| --- | --- | --- | --- |
| methyl | CC1NC(=O)NC1=O | CC1NC(=O)[N]C1=O + [H] | 501.2 |
| ethynyl | C#CC1NC(=O)NC1=O | C#CC1NC(=O)[N]C1=O + [H] | 501.9 |
| methoxycarbonyl | COC(=O)C1NC(=O)NC1=O | COC(=O)C1NC(=O)[N]C1=O + [H] | 502.8 |
| methoxymethyl | COCC1NC(=O)NC1=O | COCC1NC(=O)[N]C1=O + [H] | 501.4 |
| chloro | O=C1NC(=O)C(Cl)N1 | O=C1[N]C(=O)C(Cl)N1 + [H] | 503.3 |
| 4-(trifluoromethyl)phenyl | O=C1NC(=O)C(c2ccc(C(F)(F)F)cc2)N1 | O=C1[N]C(=O)C(c2ccc(C(F)(F)F)cc2)N1 + [H] | 502.5 |
| 2-hydroxyethyl | O=C1NC(=O)C(CCO)N1 | O=C1[N]C(=O)C(CCO)N1 + [H] | 500.2 |
| 4-methoxyphenyl | COc1ccc(C2NC(=O)NC2=O)cc1 | COc1ccc(C2NC(=O)[N]C2=O)cc1 + [H] | 499.6 |

### Proton affinity

| substituent | molecule | product | proton affinity (kJ/mol) |
| --- | --- | --- | --- |
| trimethylsilyl | C[Si](C)(C)COCOCCCl | C[Si](C)(C)C[OH+]COCCCl | 864.4 |
| bromo | ClCCOCOCBr | ClCCOC[OH+]CBr | 796.4 |
| trifluoromethyl | FC(F)(F)COCOCCCl | FC(F)(F)C[OH+]COCCCl | 796.3 |
| H | COCOCCCl | C[OH+]COCCCl | 831.9 |
| 2-thienyl | ClCCOCOCc1cccs1 | ClCCOC[OH+]Cc1cccs1 | 854.0 |
| 4-methoxyphenyl | COc1ccc(COCOCCCl)cc1 | COc1ccc(C[OH+]COCCCl)cc1 | 874.0 |
| phenoxy | ClCCOCOCOc1ccccc1 | ClCCOC[OH+]COc1ccccc1 | 831.9 |